# Calculated effects of one substituent (isolated molecules, 298.15 K, ±0.5 kcal/mol)

## Addition of bromine to the C=C bond with BrBr

| substituent | molecule | product | reaction enthalpy (kcal/mol) |
| --- | --- | --- | --- |
| 4-pyridyl | C=CC(F)OC(=O)Cc1ccncc1 | O=C(Cc1ccncc1)OC(F)C(Br)CBr | -29.3 |
| aminomethyl | C=CC(F)OC(=O)CCN | NCCC(=O)OC(F)C(Br)CBr | -28.2 |
| H | C=CC(F)OC(C)=O | CC(=O)OC(F)C(Br)CBr | -27.5 |
| propynyl | C=CC(F)OC(=O)CC#CC | CC#CCC(=O)OC(F)C(Br)CBr | -27.5 |
| fluoro | C=CC(F)OC(=O)CF | O=C(CF)OC(F)C(Br)CBr | -27.2 |
| difluoromethyl | C=CC(F)OC(=O)CC(F)F | O=C(CC(F)F)OC(F)C(Br)CBr | -26.5 |

## Bond dissociation enthalpy

| substituent | molecule | product | bond dissociation enthalpy (kcal/mol) |
| --- | --- | --- | --- |
| 4-aminophenyl | COCC(Br)Cc1ccc(N)cc1 | COC[CH]Br + [CH2]c1ccc(N)cc1 | 78.4 |
| propynyl | CC#CCC(Br)COC | [CH2]C#CC + COC[CH]Br | 78.9 |
| dihydroxyboryl | COCC(Br)CB(O)O | COC[CH]Br + [CH2]B(O)O | 88.4 |
| hydroxy | COCC(Br)CO | COC[CH]Br + [CH2]O | 88.7 |
| carboxymethyl | COCC(Br)CCC(=O)O | COC[CH]Br + [CH2]CC(=O)O | 90.9 |
| 2-hydroxyethyl | COCC(Br)CCCO | COC[CH]Br + [CH2]CCO | 90.9 |
| H | COCC(C)Br | COC[CH]Br + [CH3] | 91.1 |

## Proton affinity

| substituent | molecule | product | proton affinity (kcal/mol) |
| --- | --- | --- | --- |
| cyano | COc1ccc(C#N)nn1 | COc1ccc(C#N)[nH+]n1 | 208.9 |
| nitro | COc1ccc([N+](=O)[O-])nn1 | COc1ccc([N+](=O)[O-])[nH+]n1 | 209.1 |
| trifluoromethyl | COc1ccc(C(F)(F)F)nn1 | COc1ccc(C(F)(F)F)[nH+]n1 | 213.1 |
| fluoro | COc1ccc(F)nn1 | COc1ccc(F)[nH+]n1 | 213.4 |
| methylsulfonyl | COc1ccc(S(C)(=O)=O)nn1 | COc1ccc(S(C)(=O)=O)[nH+]n1 | 215.4 |
| formyl | COc1ccc(C=O)nn1 | COc1ccc(C=O)[nH+]n1 | 216.1 |
| chloro | COc1ccc(Cl)nn1 | COc1ccc(Cl)[nH+]n1 | 217.5 |
| carboxy | COc1ccc(C(=O)O)nn1 | COc1ccc(C(=O)O)[nH+]n1 | 217.6 |
| bromo | COc1ccc(Br)nn1 | COc1ccc(Br)[nH+]n1 | 218.5 |
| carbamoyl | COc1ccc(C(N)=O)nn1 | COc1ccc(C(N)=O)[nH+]n1 | 218.5 |
| hydroxy | COc1ccc(O)nn1 | COc1ccc(O)[nH+]n1 | 219.6 |
| acetyl | COc1ccc(C(C)=O)nn1 | COc1ccc(C(C)=O)[nH+]n1 | 220.5 |
| mercapto | COc1ccc(S)nn1 | COc1ccc(S)[nH+]n1 | 221.5 |
| H | COc1cccnn1 | COc1ccc[nH+]n1 | 222.6 |
| ethynyl | C#Cc1ccc(OC)nn1 | C#Cc1ccc(OC)n[nH+]1 | 223.5 |
| methoxy | COc1ccc(OC)nn1 | COc1ccc(OC)[nH+]n1 | 224.1 |
| methoxycarbonyl | COC(=O)c1ccc(OC)nn1 | COC(=O)c1ccc(OC)n[nH+]1 | 224.8 |
| methylthio | COc1ccc(SC)nn1 | COc1ccc(SC)[nH+]n1 | 226.0 |
| acetoxy | COc1ccc(OC(C)=O)nn1 | COc1ccc(OC(C)=O)[nH+]n1 | 226.3 |
| vinyl | C=Cc1ccc(OC)nn1 | C=Cc1ccc(OC)n[nH+]1 | 227.0 |
| methyl | COc1ccc(C)nn1 | COc1ccc(C)[nH+]n1 | 227.5 |
| hydroxymethyl | COc1ccc(CO)nn1 | COc1ccc(CO)[nH+]n1 | 228.3 |
| ethyl | CCc1ccc(OC)nn1 | CCc1ccc(OC)n[nH+]1 | 228.7 |
| amino | COc1ccc(N)nn1 | COc1ccc(N)[nH+]n1 | 229.5 |
| cyclopropyl | COc1ccc(C2CC2)nn1 | COc1ccc(C2CC2)[nH+]n1 | 229.7 |
| isopropyl | COc1ccc(C(C)C)nn1 | COc1ccc(C(C)C)[nH+]n1 | 229.9 |
| phenyl | COc1ccc(-c2ccccc2)nn1 | COc1ccc(-c2ccccc2)[nH+]n1 | 230.0 |
| acetamido | COc1ccc(NC(C)=O)nn1 | COc1ccc(NC(C)=O)[nH+]n1 | 230.1 |
| tert-butyl | COc1ccc(C(C)(C)C)nn1 | COc1ccc(C(C)(C)C)[nH+]n1 | 231.6 |
| benzyl | COc1ccc(Cc2ccccc2)nn1 | COc1ccc(Cc2ccccc2)[nH+]n1 | 232.4 |
| aminomethyl | COc1ccc(CN)nn1 | COc1ccc(CN)[nH+]n1 | 234.2 |
| dimethylamino | COc1ccc(N(C)C)nn1 | COc1ccc(N(C)C)[nH+]n1 | 236.3 |